# Computed tautomers (gas phase, 298.15 K, ±2 kJ/mol)

tautomer A: tautomer B, ΔH (A to B) (kJ/mol), ΔG (A to B) (kJ/mol), B at equilibrium (%)
CC(C)c1coc(O)n1: CC(C)c1coc(=O)[nH]1, -39.7, -40.3, >99
CC(C)c1coc(S)n1: CC(C)c1coc(=S)[nH]1, -9.0, -6.7, 94
CC(C)c1nc(C(=O)O)co1: CC(C)=C1NC(C(=O)O)=CO1, 95.0, 90.8, <1
CC(C)c1nc(C(N)=O)co1: CC(C)c1nc(C(=N)O)co1, 52.8, 54.5, <1
CC(C)c1nc(C(N)=O)co1: CC(C)=C1NC(C(N)=O)=CO1, 112.0, 108.5, <1
CC(C)c1nc(C(N)=O)co1: CC(C)=C1NC(C(=N)O)=CO1, 159.5, 158.2, <1